## Computed deprotonation enthalpy by substituent (gas phase, 298.15 K, ±0.5 kcal/mol)

{"substituent": "carboxy", "molecule": "O=C(O)CCC(=O)C(=O)O", "product": "O=C(O)C[CH-]C(=O)C(=O)O", "deprotonation_enthalpy_kcal_per_mol": 321.1}
{"substituent": "4-chlorophenyl", "molecule": "O=C(O)CCC(=O)c1ccc(Cl)cc1", "product": "O=C(O)C[CH-]C(=O)c1ccc(Cl)cc1", "deprotonation_enthalpy_kcal_per_mol": 334.2}
{"substituent": "chloro", "molecule": "O=C(O)CCC(=O)Cl", "product": "O=C(Cl)[CH-]CC(=O)O", "deprotonation_enthalpy_kcal_per_mol": 335.2}
{"substituent": "2-hydroxyethyl", "molecule": "O=C(O)CCC(=O)CCO", "product": "O=C(O)C[CH-]C(=O)CCO", "deprotonation_enthalpy_kcal_per_mol": 336.8}
{"substituent": "benzyl", "molecule": "O=C(O)CCC(=O)Cc1ccccc1", "product": "O=C(O)C[CH-]C(=O)Cc1ccccc1", "deprotonation_enthalpy_kcal_per_mol": 339.1}
{"substituent": "H", "molecule": "O=CCCC(=O)O", "product": "O=C[CH-]CC(=O)O", "deprotonation_enthalpy_kcal_per_mol": 339.2}
{"substituent": "methylthio", "molecule": "CSC(=O)CCC(=O)O", "product": "CSC(=O)[CH-]CC(=O)O", "deprotonation_enthalpy_kcal_per_mol": 341.9}
{"substituent": "methyl", "molecule": "CC(=O)CCC(=O)O", "product": "CC(=O)[CH-]CC(=O)O", "deprotonation_enthalpy_kcal_per_mol": 342.1}
{"substituent": "methoxy", "molecule": "COC(=O)CCC(=O)O", "product": "COC(=O)[CH-]CC(=O)O", "deprotonation_enthalpy_kcal_per_mol": 351.3}
{"substituent": "dimethylamino", "molecule": "CN(C)C(=O)CCC(=O)O", "product": "CN(C)C(=O)[CH-]CC(=O)O", "deprotonation_enthalpy_kcal_per_mol": 351.5}
{"substituent": "amino", "molecule": "NC(=O)CCC(=O)O", "product": "NC(=O)[CH-]CC(=O)O", "deprotonation_enthalpy_kcal_per_mol": 352.2}